# Heats of reaction, calculated (gas phase, 298.15 K, machine-learned potential, ±0.03 eV)

reaction	reaction enthalpy (eV)
CC(C)C1CCCC1C + C (methane) ⇌ CC1CCCC1C + CCC (propane)	0.152
CC(C)C1CCCC1C + ClCl (chlorine) ⇌ CC1CCCC1C(C)(C)Cl + Cl (hydrogen chloride)	-1.485
CC(C)C1CCCC1C + C (methane) ⇌ CC (ethane) + CCC1CCCC1C	0.159
CC(C)C1CCCC1C + ClCl (chlorine) ⇌ CC(C)C1CCCC1(C)Cl + Cl (hydrogen chloride)	-1.421
CSc1cscc1C=O + O (water) ⇌ CSc1cscc1C(O)O	-0.274
CSc1cscc1C=O + CO (methanol) ⇌ COC(O)c1cscc1SC	-0.492
CSc1cscc1C=O + ClCl (chlorine) ⇌ O=Cc1cscc1SCCl + Cl (hydrogen chloride)	-1.202
CSc1cscc1C=O + O[N+](=O)[O-] (nitric acid) ⇌ CSc1csc([N+](=O)[O-])c1C=O + O (water)	-0.940
CC(N)S(C)(=O)=O + ClCl (chlorine) ⇌ CC(N)(Cl)S(C)(=O)=O + Cl (hydrogen chloride)	-1.278
CC(N)S(C)(=O)=O + ClCl (chlorine) ⇌ CS(=O)(=O)C(N)CCl + Cl (hydrogen chloride)	-1.153
CC(N)S(C)(=O)=O + C (methane) ⇌ CC (ethane) + CS(=O)(=O)CN	0.283
NCCCOP(=O)(O)O + C (methane) ⇌ CCCN + COP(=O)(O)O (methyl phosphate)	0.539
NCCCOP(=O)(O)O + O (water) ⇌ NCCCO + O=P(O)(O)O (phosphoric acid)	0.315
NCCCOP(=O)(O)O + ClCl (chlorine) ⇌ NCCC(Cl)OP(=O)(O)O + Cl (hydrogen chloride)	-1.309
NCCCOP(=O)(O)O + ClCl (chlorine) ⇌ NC(Cl)CCOP(=O)(O)O + Cl (hydrogen chloride)	-1.413